# Electron affinities of radicals, computed (isolated molecules, 298.15 K, ±0.6 kcal/mol)

radical	anion	electron affinity (kcal/mol)
Cc1cccc(C=C[CH]C=O)c1	Cc1cccc(C=C[CH-]C=O)c1	47.5
Cc1cccc(C=CCC[NH])c1	Cc1cccc(C=CCC[NH-])c1	22.8
FC(F)(F)c1cccc(C=CC[S])c1	FC(F)(F)c1cccc(C=CC[S-])c1	58.4
N#C[CH]C=Cc1cccc(C(=O)O)c1	N#C[CH-]C=Cc1cccc(C(=O)O)c1	51.1
N#CCC=Cc1cccc(C([O])=O)c1	N#CCC=Cc1cccc(C(=O)[O-])c1	87.9